## Conformers of CC(=O)c1c[nH]c(CN)n1, computed (isolated molecules, atoms numbered as in the SMILES, hydrogens last, ±0.004 eV)

conformer: shape | relative energy (eV)
- 1: C1-C2-C4-C5 180°; N6-C7-C8-N9 -28°; C7-C8-N9-H18 164° | 0.000
- 2: C1-C2-C4-C5 -180°; N6-C7-C8-N9 179°; C7-C8-N9-H18 57° | 0.102
- 3: C1-C2-C4-C5 -2°; N6-C7-C8-N9 -28°; C7-C8-N9-H18 -79° | 0.165
- 4: C1-C2-C4-C5 0°; N6-C7-C8-N9 -180°; C7-C8-N9-H18 57° | 0.257